## Reaction thermochemistry (computed, isolated molecules, 298.15 K, ±5 kJ/mol)

{"reaction": "C[Si](C)(CCl)C(=C(NN)c1nncn1C(F)F)c1cn[nH]n1 + hydrogen bromide, Br -> C[Si](C)(CBr)C(=C(NN)c1nncn1C(F)F)c1cn[nH]n1 + hydrogen chloride, Cl", "reaction_enthalpy_kj_per_mol": -16.2, "gibbs_energy_of_reaction_kj_per_mol": -13.0}
{"reaction": "C[Si](C)(CC(=O)Nc1ccccc1)c1ccc(OC#N)c([N+](=O)[O-])c1 + water, O -> C[Si](C)(CC(=O)Nc1ccccc1)c1ccc(OC#N)cc1 + nitric acid, O[N+](=O)[O-]", "reaction_enthalpy_kj_per_mol": 77.8, "gibbs_energy_of_reaction_kj_per_mol": 73.9}
{"reaction": "C[Si](C)(CC(Br)C(O)Cl)CP(CC(F)(F)F)c1cnnc(N)c1 + hydrogen chloride, Cl -> C[Si](C)(CC(Br)CO)CP(CC(F)(F)F)c1cnnc(N)c1 + chlorine, ClCl", "reaction_enthalpy_kj_per_mol": 125.9, "gibbs_energy_of_reaction_kj_per_mol": 120.3}
{"reaction": "C[Si](C)(CC(F)F)c1cncc(OCO)c1 + Cc1conn1 -> C[Si](C)(CC(F)F)c1cncc(OC(O)c2conn2)c1 + methane, C", "reaction_enthalpy_kj_per_mol": -9.9, "gibbs_energy_of_reaction_kj_per_mol": 3.9}
{"reaction": "C[Si](CCl)(CC(N)=O)NCc1nn[nH]n1 + hydrogen chloride, Cl -> C[Si](C)(CC(N)=O)NCc1nn[nH]n1 + chlorine, ClCl", "reaction_enthalpy_kj_per_mol": 113.6, "gibbs_energy_of_reaction_kj_per_mol": 110.3}
{"reaction": "C[Si](C)(CCNO)c1ncncn1 -> C[Si](C)(CC=NO)c1ncncn1 + hydrogen, [H][H]", "reaction_enthalpy_kj_per_mol": 47.8, "gibbs_energy_of_reaction_kj_per_mol": 10.6}
{"reaction": "C[Si](C)(CCC(O)C(F)(F)F)c1ccc(Cl)cc1NCS(C)(=O)=O + hydrogen chloride, Cl -> C[Si](C)(CCC(O)C(F)(F)F)c1ccccc1NCS(C)(=O)=O + chlorine, ClCl", "reaction_enthalpy_kj_per_mol": 119.4, "gibbs_energy_of_reaction_kj_per_mol": 120.4}
{"reaction": "C=CC[Si](C)(C)c1ccccc1 + water, O -> C[Si](C)(CCCO)c1ccccc1", "reaction_enthalpy_kj_per_mol": -30.1, "gibbs_energy_of_reaction_kj_per_mol": 19.4}
{"reaction": "C[Si](C)(CCN)C1(Cl)CC1 + hydrogen chloride, Cl -> C[Si](C)(CCN)C1CC1 + chlorine, ClCl", "reaction_enthalpy_kj_per_mol": 129.9, "gibbs_energy_of_reaction_kj_per_mol": 125.9}
{"reaction": "CC[Si](C)(C)CS(=O)(=O)NC12CCCSC1CC2 + Cc1nnno1 -> C[Si](C)(CCc1nnno1)CS(=O)(=O)NC12CCCSC1CC2 + methane, C", "reaction_enthalpy_kj_per_mol": -12.6, "gibbs_energy_of_reaction_kj_per_mol": 8.7}